Vibrations (calculated, gas phase, harmonic)

CC(C)c1c(C(=O)O)cnnc1O[C@@H](O)c1ccccc1, C15H16N2O4

Harmonic vibrations (cm^-1): 26, 30, 47, 48, 60, 68, 88, 142, 160, 180, 197, 212, 227, 232, 255, 271, 298, 324, 349, 406, 409, 422, 444, 489, 510, 569, 576, 603, 620, 625, 628, 648, 656, 681, 709, 732, 766, 784, 814, 824, 864, 866, 909, 919, 941, 943, 954, 981, 990, 994, 1010, 1019, 1049, 1075, 1095, 1135, 1140, 1150, 1174, 1177, 1195, 1196, 1238, 1243, 1250, 1262, 1291, 1340, 1353, 1358, 1368, 1385, 1400, 1401, 1412, 1422, 1463, 1481, 1490, 1495, 1505, 1511, 1523, 1540, 1593, 1624, 1638, 1660, 1806, 3040, 3043, 3044, 3109, 3114, 3120, 3137, 3153, 3173, 3185, 3196, 3207, 3217, 3222, 3719, 3767
Zero-point energy: 8.022 eV
Entropy at 298.15 K (vibrations below 60 cm^-1 counted as 60): 596.4 J/(mol K)
Rotational constants (GHz): 0.693, 0.168, 0.148

C=C[C@@]1(C(N)=O)C[C@@H]2OC[C@@H](F)[C@]2(O)C1, C10H14FNO3

Harmonic vibrations (cm^-1): 58, 72, 95, 131, 138, 160, 220, 231, 248, 278, 301, 322, 341, 360, 402, 428, 434, 453, 506, 541, 582, 603, 626, 672, 691, 741, 777, 790, 857, 861, 868, 892, 940, 956, 986, 1010, 1031, 1039, 1049, 1072, 1093, 1115, 1132, 1142, 1160, 1184, 1226, 1237, 1256, 1285, 1301, 1305, 1326, 1330, 1351, 1364, 1368, 1377, 1404, 1420, 1455, 1473, 1483, 1508, 1628, 1683, 1753, 3042, 3059, 3064, 3078, 3116, 3120, 3124, 3136, 3140, 3154, 3241, 3604, 3737, 3804
Zero-point energy: 6.481 eV
Entropy at 298.15 K (vibrations below 60 cm^-1 counted as 60): 483.9 J/(mol K)
Rotational constants (GHz): 1.061, 0.518, 0.427